Calculated enthalpies of homolysis of CN(C)C(=O)CCN (gas phase, 298.15 K, machine-learned potential, ±0.5 kcal/mol)

bond	radicals formed	enthalpy of homolysis (kcal/mol)
C-N	methyl radical ([CH3]) + C[N]C(=O)CCN	88.9
C-N	C[N]C + NCC[C]=O	91.2
C-C	CN(C)[C]=O + [CH2]CN	87.1
C-C	[CH2]C(=O)N(C)C + [CH2]N	81.3
C-N	[CH2]CC(=O)N(C)C + amino radical ([NH2])	87.6
C-H	[CH2]N(C)C(=O)CCN + hydrogen atom ([H])	91.9
C-H	CN(C)C(=O)[CH]CN + hydrogen atom ([H])	96.2
C-H	CN(C)C(=O)C[CH]N + hydrogen atom ([H])	92.5
N-H	CN(C)C(=O)CC[NH] + hydrogen atom ([H])	101.2